Vibrations (computed, gas phase, harmonic)

CC[C@H]1CCC[C@H]1Cc1cc2nnc3cccnc3c2cc1Cl, C19H20ClN3:

Vibrational wavenumbers, cm⁻¹: 27, 30, 44, 79, 92, 103, 115, 131, 159, 169, 171, 209, 215, 246, 279, 293, 327, 350, 356, 400, 411, 442, 449, 468, 498, 514, 541, 557, 590, 600, 621, 633, 642, 689, 734, 740, 748, 783, 802, 808, 822, 838, 845, 854, 902, 917, 920, 923, 929, 958, 978, 981, 993, 1005, 1007, 1027, 1052, 1059, 1071, 1078, 1090, 1102, 1130, 1157, 1161, 1181, 1212, 1214, 1223, 1231, 1246, 1263, 1276, 1280, 1292, 1303, 1317, 1324, 1334, 1341, 1348, 1352, 1371, 1378, 1388, 1399, 1406, 1419, 1427, 1473, 1486, 1492, 1496, 1500, 1503, 1509, 1516, 1523, 1541, 1591, 1620, 1639, 1657, 3001, 3026, 3034, 3041, 3045, 3048, 3057, 3061, 3072, 3087, 3097, 3098, 3107, 3111, 3114, 3172, 3190, 3201, 3216, 3221
Zero-point energy: 222.9 kcal/mol
Entropy at 298.15 K (vibrations below 60 cm^-1 counted as 60): 595.9 J/(mol K)
Rotational constants (GHz): 0.564, 0.122, 0.105

CO[C@]1(Cl)C[C@@H]1CCO[C@H](C)NO, C8H16ClNO3:

Vibrational wavenumbers, cm⁻¹: 12, 27, 44, 103, 126, 130, 143, 164, 202, 210, 235, 246, 270, 283, 330, 351, 371, 424, 437, 497, 528, 536, 560, 696, 783, 822, 843, 858, 909, 940, 956, 987, 1009, 1018, 1053, 1081, 1085, 1115, 1124, 1145, 1154, 1168, 1184, 1186, 1230, 1237, 1257, 1281, 1320, 1342, 1358, 1371, 1391, 1415, 1422, 1444, 1474, 1481, 1486, 1496, 1496, 1499, 1513, 1519, 1526, 3002, 3035, 3042, 3051, 3054, 3081, 3096, 3108, 3133, 3146, 3155, 3157, 3192, 3249, 3470, 3836
Zero-point energy: 154.0 kcal/mol
Entropy at 298.15 K (vibrations below 60 cm^-1 counted as 60): 516.2 J/(mol K)
Rotational constants (GHz): 1.293, 0.301, 0.281

CC(=O)c1ccnn1Cc1ccccc1F, C12H11FN2O:

Vibrational wavenumbers, cm⁻¹: 20, 32, 52, 83, 123, 145, 171, 199, 224, 265, 292, 336, 402, 444, 472, 509, 528, 543, 560, 599, 642, 666, 697, 713, 770, 788, 797, 806, 856, 871, 896, 941, 954, 960, 979, 996, 1047, 1054, 1056, 1109, 1121, 1169, 1173, 1205, 1244, 1271, 1282, 1310, 1320, 1343, 1369, 1396, 1403, 1446, 1476, 1477, 1485, 1492, 1501, 1536, 1555, 1639, 1666, 1738, 3050, 3092, 3122, 3162, 3168, 3180, 3195, 3208, 3218, 3257, 3274
Zero-point energy: 131.7 kcal/mol
Entropy at 298.15 K (vibrations below 60 cm^-1 counted as 60): 491.2 J/(mol K)
Rotational constants (GHz): 0.859, 0.397, 0.358

CP(C)[C@H](CC=O)Cc1ccc([N+](=O)[O-])cc1, C12H16NO3P:

Vibrational wavenumbers, cm⁻¹: 30, 42, 50, 65, 75, 83, 112, 144, 161, 182, 191, 210, 228, 257, 264, 292, 315, 357, 365, 389, 424, 460, 525, 530, 565, 620, 640, 672, 704, 718, 728, 766, 808, 829, 836, 860, 870, 871, 887, 909, 932, 952, 968, 990, 1012, 1034, 1037, 1070, 1090, 1127, 1133, 1196, 1202, 1208, 1238, 1247, 1295, 1319, 1334, 1338, 1345, 1354, 1378, 1386, 1420, 1450, 1465, 1466, 1480, 1481, 1484, 1492, 1536, 1583, 1648, 1653, 1773, 2913, 3002, 3026, 3032, 3044, 3045, 3094, 3111, 3115, 3122, 3125, 3132, 3184, 3190, 3232, 3232
Zero-point energy: 165.5 kcal/mol
Entropy at 298.15 K (vibrations below 60 cm^-1 counted as 60): 570.2 J/(mol K)
Rotational constants (GHz): 0.670, 0.245, 0.203

CCC[C@H]1CCc2nnccc2C1, C11H16N2:

Vibrational wavenumbers, cm⁻¹: 49, 75, 88, 118, 140, 222, 249, 267, 272, 305, 384, 406, 446, 464, 493, 534, 616, 637, 742, 754, 760, 830, 840, 872, 887, 912, 919, 945, 990, 1010, 1037, 1059, 1067, 1090, 1109, 1133, 1140, 1157, 1170, 1186, 1225, 1240, 1261, 1263, 1293, 1304, 1320, 1338, 1346, 1356, 1388, 1402, 1414, 1418, 1420, 1467, 1480, 1485, 1488, 1500, 1503, 1508, 1516, 1598, 1626, 2993, 3004, 3009, 3020, 3028, 3035, 3035, 3045, 3071, 3079, 3080, 3104, 3109, 3116, 3177, 3198
Zero-point energy: 159.6 kcal/mol
Entropy at 298.15 K (vibrations below 60 cm^-1 counted as 60): 451.5 J/(mol K)
Rotational constants (GHz): 2.021, 0.399, 0.342

CN(CB(O)O)/C(=N/O)c1cnnc([Si](C)(C)C)c1C#CC1CC1, C15H23BN4O3Si:

Vibrational wavenumbers, cm⁻¹: 15, 24, 27, 36, 43, 45, 57, 72, 85, 96, 99, 132, 135, 143, 146, 154, 162, 168, 170, 177, 199, 204, 221, 238, 244, 251, 265, 279, 313, 339, 349, 376, 384, 411, 436, 454, 490, 501, 510, 523, 550, 556, 582, 604, 608, 638, 660, 684, 696, 705, 710, 738, 769, 774, 776, 790, 810, 830, 831, 868, 869, 871, 882, 887, 903, 941, 950, 986, 1012, 1024, 1033, 1039, 1065, 1090, 1117, 1122, 1131, 1156, 1167, 1186, 1203, 1216, 1256, 1271, 1284, 1284, 1287, 1296, 1317, 1334, 1367, 1383, 1388, 1426, 1442, 1453, 1454, 1456, 1460, 1461, 1466, 1468, 1473, 1477, 1493, 1500, 1509, 1537, 1562, 1590, 1664, 2286, 3002, 3027, 3028, 3029, 3033, 3079, 3094, 3108, 3109, 3117, 3122, 3125, 3130, 3150, 3153, 3164, 3178, 3189, 3245, 3261, 3808, 3847, 3898
Zero-point energy: 233.8 kcal/mol
Entropy at 298.15 K (vibrations below 60 cm^-1 counted as 60): 764.5 J/(mol K)
Rotational constants (GHz): 0.309, 0.167, 0.128